## Reaction energies, computed (isolated molecules, 298.15 K, ±0.6 kcal/mol)

reaction: type, reaction enthalpy (kcal/mol), ΔG (kcal/mol)
COCN=CCCO + [H][H] = COCNCCCO: hydrogenation of the C=N bond, -20.9, -12.0
COCN=CCCO = C=CC=NCOC + O: loss of water, 8.4, -3.1
COCN=CCCO + C = CCC=NCOC + CO: exchange of groups with methane, 8.3, 5.4
COCN=CCCO = COCN=CCC=O + [H][H]: loss of hydrogen from the alcohol, 21.2, 11.2
COCN=CCCO + C = C=NCOC + CCCO: exchange of groups with methane, 11.1, 8.5
COCN=CCCO + ClCl = COC(Cl)N=CCCO + Cl: chlorination of a saturated carbon, -32.6, -32.1
COCN=CCCO + ClCl = OCCC=NCOCCl + Cl: chlorination of a saturated carbon, -28.9, -28.9
CP(C)C1(C)CCC1 + [H][H] = CCCC(C)P(C)C: opening of the four-membered ring with hydrogen, -32.4, -25.7
CP(C)C1(C)CCC1 + [H][H] = CCC(C)(C)P(C)C: opening of the four-membered ring with hydrogen, -32.5, -24.8
CP(C)C1(C)CCC1 + ClCl = CP(C)C1(C)CCC1Cl + Cl: chlorination of a saturated carbon, -32.1, -31.2
CP(C)C1(C)CCC1 + ClCl = CP(C)C1(CCl)CCC1 + Cl: chlorination of a saturated carbon, -28.9, -28.3
CC1=CC2C=CCC1C2 + [H][H] = CC1=CC2CCCC1C2: hydrogenation of the C=C bond, -28.8, -19.9
CC1=CC2C=CCC1C2 + Cl = CC1=CC2CC(Cl)CC1C2: addition of hydrogen chloride to the C=C bond, -16.9, -6.0
CC1=CC2C=CCC1C2 + O = CC1=CC2CC1CCC2O: addition of water to the C=C bond, -11.4, 0.0
CC1=CC2C=CCC1C2 + ClCl = CC1=CC2C=CCC1C2Cl + Cl: chlorination of a saturated carbon, -31.5, -30.9
CC1=CC2C=CCC1C2 + BrBr = CC1(Br)C2CC=CC(C2)C1Br: addition of bromine to the C=C bond, -29.6, -17.4
CC1=CC2C=CCC1C2 + Cl = CC1=CC2CC1CCC2Cl: addition of hydrogen chloride to the C=C bond, -17.5, -6.6
CC1=CC2C=CCC1C2 + [H][H] = CC1CC2C=CCC1C2: hydrogenation of the C=C bond, -29.4, -20.4
CC1=CC2C=CCC1C2 + O = CC1C2CC=CC(C2)C1O: addition of water to the C=C bond, -11.7, -0.1
CC1CCCC(C#N)C1 + O = CC1CCCC(C(N)=O)C1: addition of water to the C≡N bond, -16.3, -5.8
CC1CCCC(C#N)C1 + C = C#N + CC1CCCC(C)C1: exchange of groups with methane, 9.8, 9.5
CC1CCCC(C#N)C1 + ClCl = CC1CCCC(C#N)C1Cl + Cl: chlorination of a saturated carbon, -29.9, -29.1
CC1CCCC(C#N)C1 + ClCl = CC1CC(C#N)CCC1Cl + Cl: chlorination of a saturated carbon, -31.1, -30.7
NNC1CCOC1O = NNC1CCOC1=O + [H][H]: loss of hydrogen from the alcohol, 3.2, -4.8
NNC1CCOC1O + ClCl = NNC1C(Cl)COC1O + Cl: chlorination of a saturated carbon, -28.0, -27.3
NNC1CCOC1O + ClCl = NNC1CC(Cl)OC1O + Cl: chlorination of a saturated carbon, -31.5, -30.1
NNC1CCOC1O = NNC1=COCC1 + O: loss of water, 15.6, 4.5
O=[N+]([O-])c1c[nH]nn1 + ClCl = O=[N+]([O-])c1nn[nH]c1Cl + Cl: chlorination of the aromatic ring, -21.7, -21.2
O=[N+]([O-])c1c[nH]nn1 + O[N+](=O)[O-] = O=[N+]([O-])c1nn[nH]c1[N+](=O)[O-] + O: nitration of the aromatic ring with nitric acid, -13.6, -12.3
O=[N+]([O-])c1c[nH]nn1 + 3 [H][H] = Nc1c[nH]nn1 + 2 O: reduction of the nitro group with hydrogen, -115.1, -111.9
CC(=O)Nn1cccc1 + C = CC + O=CNn1cccc1: exchange of groups with methane, 9.7, 9.2
CC(=O)Nn1cccc1 + ClCl = O=C(CCl)Nn1cccc1 + Cl: chlorination of a saturated carbon, -24.0, -23.2
CC(=O)Nn1cccc1 + O = CC(=O)O + Nn1cccc1: hydrolysis of the C(=O)-N bond, 1.8, 0.8
CC(=O)Nn1cccc1 + O[N+](=O)[O-] = CC(=O)Nn1cccc1[N+](=O)[O-] + O: nitration of the aromatic ring with nitric acid, -27.7, -25.8
CC(=O)Nn1cccc1 + O[N+](=O)[O-] = CC(=O)Nn1ccc([N+](=O)[O-])c1 + O: nitration of the aromatic ring with nitric acid, -29.4, -27.7
CC(=O)Nn1cccc1 + ClCl = CC(=O)Nn1ccc(Cl)c1 + Cl: chlorination of the aromatic ring, -26.6, -26.1
CC(=O)Nn1cccc1 + ClCl = CC(=O)Nn1cccc1Cl + Cl: chlorination of the aromatic ring, -27.1, -26.0
COCC(C#N)SC + ClCl = CSC(C#N)COCCl + Cl: chlorination of a saturated carbon, -31.7, -30.8
COCC(C#N)SC + C = CCOC + CSCC#N: exchange of groups with methane, 2.9, 1.0
COCC(C#N)SC + O = COCC(SC)C(N)=O: addition of water to the C≡N bond, -20.9, -8.8
COCC(C#N)SC + ClCl = COCC(Cl)(C#N)SC + Cl: chlorination of a saturated carbon, -24.5, -23.5
COCC(C#N)SC + OO = COCC(C#N)S(C)=O + O: oxidation of the sulfur atom with hydrogen peroxide, -51.9, -50.1
COCC(C#N)SC + C = COC + CSC(C)C#N: exchange of groups with methane, 4.1, 2.8
C=COC(C=C)C(F)F + [H][H] = C=COC(CC)C(F)F: hydrogenation of the C=C bond, -31.5, -22.9
C=COC(C=C)C(F)F + Br = C=CC(OC(C)Br)C(F)F: addition of hydrogen bromide to the C=C bond, -19.7, -9.1
C=COC(C=C)C(F)F + C=CC=C = C=COC(C(F)F)C1CC=CCC1: Diels-Alder reaction with 1,3-butadiene, -39.7, -24.7
C=COC(C=C)C(F)F + O = C=CC(OCCO)C(F)F: addition of water to the C=C bond, -5.8, 5.0
C=COC(C=C)C(F)F + Cl = C=CC(OC(C)Cl)C(F)F: addition of hydrogen chloride to the C=C bond, -18.2, -7.7
C=COC(C=C)C(F)F + O = C=COC(CCO)C(F)F: addition of water to the C=C bond, -9.3, 2.0
C=COC(C=C)C(F)F + C = C=CCOC=C + CC(F)F: exchange of groups with methane, 1.4, -0.9
C=COC(C=C)C(F)F + C=CC=C = C=CC(OC1CC=CCC1)C(F)F: Diels-Alder reaction with 1,3-butadiene, -38.9, -24.3
O=C(Br)CC(F)F + Cl = O=C(Cl)CC(F)F + Br: exchange of bromine for chlorine, 0.8, 0.8
O=C(Br)CC(F)F + C = CCC(F)F + O=CBr: exchange of groups with methane, 7.0, 5.1
O=C(Br)CC(F)F + C = CC(=O)Br + CC(F)F: exchange of groups with methane, -2.2, -4.4
O=C(Br)CC(F)F + ClCl = O=C(Br)CC(F)(F)Cl + Cl: chlorination of a saturated carbon, -26.4, -25.3
O=C(Br)CC(F)F + ClCl = O=C(Br)C(Cl)C(F)F + Cl: chlorination of a saturated carbon, -21.7, -20.9
CC(=N)OCC(C)=O + O = CC(=N)OCC(C)(O)O: hydration of the carbonyl group, -7.9, 4.1
CC(=N)OCC(C)=O + [H][H] = CC(=N)OCC(C)O: hydrogenation of the C=O bond, -16.9, -7.4
CC(=N)OCC(C)=O + CN = CN=C(C)COC(C)=N + O: imine formation with methylamine, 0.1, 0.6
CC(=N)OCC(C)=O + C#N = CC(=N)OCC(C)(O)C#N: addition of hydrogen cyanide to the carbonyl group, -12.4, -1.1
CC(=N)OCC(C)=O + C = CC + CC(=O)COC=N: exchange of groups with methane, 9.2, 8.6
CC(=N)OCC(C)=O + ClCl = CC(=N)OC(Cl)C(C)=O + Cl: chlorination of a saturated carbon, -27.6, -27.0
CC(=N)OCC(C)=O + [H][H] = CC(=O)COC(C)N: hydrogenation of the C=N bond, -12.3, -4.0
CC(=N)OCC(C)=O + C = CC(C)=O + COC(C)=N: exchange of groups with methane, 3.2, 0.6